# Calculated reaction energies (isolated molecules, 298.15 K, ±4 kJ/mol)

| reaction | reaction enthalpy (kJ/mol) | Gibbs energy of reaction (kJ/mol) |
| --- | --- | --- |
| CC(C)(C)c1ccc2cc(C(F)(F)F)oc2c1 + nitric acid (O[N+](=O)[O-]) ⇌ CC(C)(C)c1cc2oc(C(F)(F)F)cc2cc1[N+](=O)[O-] + water (O) | -92.5 | -85.9 |
| CC(C)(C)c1ccc2cc(C(F)(F)F)oc2c1 + chlorine (ClCl) ⇌ CC(C)(C)c1ccc2cc(C(F)(F)F)oc2c1Cl + hydrogen chloride (Cl) | -98.1 | -94.3 |
| CC(C)(C)c1ccc2cc(C(F)(F)F)oc2c1 + methane (C) ⇌ Cc1cc2ccc(C(C)(C)C)cc2o1 + fluoroform (FC(F)F) | -0.7 | -8.9 |
| CC(C)(C)c1ccc2cc(C(F)(F)F)oc2c1 + chlorine (ClCl) ⇌ CC(C)(CCl)c1ccc2cc(C(F)(F)F)oc2c1 + hydrogen chloride (Cl) | -118.2 | -114.9 |
| CC(C)(C)c1ccc2cc(C(N)=O)oc2c1 + water (O) ⇌ CC(C)(C)c1ccc2cc(C(=O)O)oc2c1 + ammonia (N) | 16.2 | 18.4 |
| CC(C)(C)c1ccc2cc(C(N)=O)oc2c1 + chlorine (ClCl) ⇌ CC(C)(C)c1cc(Cl)c2cc(C(N)=O)oc2c1 + hydrogen chloride (Cl) | -123.0 | -120.9 |
| CC(C)(C)c1ccc2cc(C(N)=O)oc2c1 + nitric acid (O[N+](=O)[O-]) ⇌ CC(C)(C)c1ccc2c([N+](=O)[O-])c(C(N)=O)oc2c1 + water (O) | -94.5 | -85.2 |
| CC(C)(C)c1ccc2cc(C(N)=O)oc2c1 + chlorine (ClCl) ⇌ CC(C)(C)c1ccc2c(Cl)c(C(N)=O)oc2c1 + hydrogen chloride (Cl) | -103.6 | -102.1 |
| CC(C)(C)c1ccc2cc(C=O)oc2c1 + nitric acid (O[N+](=O)[O-]) ⇌ CC(C)(C)c1ccc2cc(C=O)oc2c1[N+](=O)[O-] + water (O) | -81.1 | -74.7 |
| CC(C)(C)c1ccc2cc(C=O)oc2c1 + methylamine (CN) ⇌ CN=Cc1cc2ccc(C(C)(C)C)cc2o1 + water (O) | -23.3 | -18.0 |
| CC(C)(C)c1ccc2cc(C=O)oc2c1 + methane (C) ⇌ ethane (CC) + CC(C)c1ccc2cc(C=O)oc2c1 | 16.3 | 9.3 |
| CC(C)(C)c1ccc2cc(C=O)oc2c1 + water (O) ⇌ CC(C)(C)c1ccc2cc(C(O)O)oc2c1 | -16.1 | 30.9 |